## Electron affinities of radicals (computed, gas phase, 298.15 K, ±1.9 kJ/mol)

radical,anion,electron affinity (kJ/mol)
[CH2]C(=O)NC(C)(C)C,[CH2-]C(=O)NC(C)(C)C,148
[CH2]C(=O)NC(C)(C)CF,[CH2-]C(=O)NC(C)(C)CF,171
[CH2]C(=O)NC(C)(C)CS,[CH2-]C(=O)NC(C)(C)CS,182
CC(=O)[CH]C(C)(C)O,CC(=O)[CH-]C(C)(C)O,214
[CH2]C(=O)CC(C)(C)O,[CH2-]C(=O)CC(C)(C)O,230
CC(=O)CC(C)(C)[O],CC(=O)CC(C)(C)[O-],242
CC(=O)NC(C)(C)C[S],CC(=O)NC(C)(C)C[S-],253
CC(=O)[N]C(C)(C)C,CC(=O)[N-]C(C)(C)C,259
CC(=O)[N]C(C)(C)CS,CC(=O)[N-]C(C)(C)CS,289